Calculated enthalpies of isomers of C6H13F3OSi (gas phase, 298.15 K, ±0.02 eV)

isomer: enthalpy above the lowest of these (eV)
- CC(C)(C)[SiH2]OCC(F)(F)F: 0.629
- CC(C)(C)C[SiH2]OC(F)(F)F: 0.000